**Dissociation curves (computed, isolated molecules, molecules kept rigid in the shapes that they have in contact, zero with the same shapes far apart, ±0.4 kJ/mol)**

methylamine (CN) and formamide (NC=O), N···H:

distance (Å)  interaction energy (kJ/mol)
1.59          -17.4
1.79          -35.7
1.99          -39.9
2.19          -37.7
2.39          -33.0
2.69          -25.3
2.99          -18.6
3.49          -10.9
3.99          -6.4
4.99          -2.4
5.99          -1.0
7.99          -0.2

tetramethylammonium (C[N+](C)(C)C) and methanol (CO), C···O:

distance (Å)  interaction energy (kJ/mol)
2.90          -36.5
3.10          -45.4
3.30          -47.6
3.50          -46.2
3.70          -43.2
4.00          -37.7
4.30          -32.4
4.80          -25.2
5.30          -19.9
6.30          -13.3
7.30          -9.4
9.30          -5.4

hydrogen bromide (Br) and cyclopentadiene (C1=CCC=C1), Br···C:

distance (Å)  interaction energy (kJ/mol)
3.33          -8.4
3.53          -15.6
3.73          -17.3
3.93          -16.4
4.13          -14.4
4.43          -11.1
4.73          -8.3
5.23          -5.0
5.73          -3.1
6.73          -1.3
7.73          -0.7
9.73          -0.2

[C-]#[N+]CC#C and chlorobenzene (Clc1ccccc1), C···Cl:

distance (Å)  interaction energy (kJ/mol)
3.53          -11.5
3.73          -18.1
3.93          -19.7
4.13          -18.7
4.33          -16.8
4.63          -13.3
4.93          -10.2
5.43          -6.2
5.93          -3.6
6.93          -1.1
7.93          -0.3
9.93          0.1

CC=S and phenol (Oc1ccccc1), S···H:

distance (Å)  interaction energy (kJ/mol)
2.01          -13.7
2.21          -25.7
2.41          -28.4
2.61          -26.8
2.81          -23.6
3.11          -18.3
3.41          -13.7
3.91          -8.4
4.41          -5.3
5.41          -2.3
6.41          -1.1
8.41          -0.4

hydrogen sulfide (S) and hydrogen chloride (Cl), S···Cl:

distance (Å)  interaction energy (kJ/mol)
3.36          -6.0
3.56          -12.6
3.76          -14.1
3.96          -13.3
4.16          -11.6
4.46          -8.9
4.76          -6.5
5.26          -3.9
5.76          -2.4
6.76          -1.0
7.76          -0.4
9.76          -0.1